## Calculated conformers of CNCNc1cc(P(C)C)oc1NC (gas phase, atoms numbered as in the SMILES, hydrogens last, ±0.004 eV)

conformer	shape	energy above the lowest (eV)
1	C1-N2-C3-N4 -73°; N2-C3-N4-C5 -89°; C3-N4-C5-C6 -121°; C6-C7-P8-C9 -128°; O11-C12-N13-C14 -52°; hydrogen bond N13-H···N2 2.08 Å	0.000
2	C1-N2-C3-N4 65°; N2-C3-N4-C5 77°; C3-N4-C5-C6 77°; C6-C7-P8-C9 -130°; O11-C12-N13-C14 39°	0.002
3	C1-N2-C3-N4 -179°; N2-C3-N4-C5 -91°; C3-N4-C5-C6 -133°; C6-C7-P8-C9 -127°; O11-C12-N13-C14 -42°; hydrogen bond N13-H···N2 2.04 Å	0.004
4	C1-N2-C3-N4 75°; N2-C3-N4-C5 -178°; C3-N4-C5-C6 -59°; C6-C7-P8-C9 -130°; O11-C12-N13-C14 44°	0.055